Computed positions (Å), relaxed positions (Å), forces (eV/Å, ±0.009) and work on the way back, half of force times distance (eV), distorted molecules. Atoms in the order of the SMILES, hydrogens last

# N#CCc1ccc(-c2ccc(C(F)(F)F)cc2)o1

Positions:
N1 4.309 -2.919 -1.153
C2 3.266 -3.209 -1.462
C3 1.680 -3.402 -1.789
C4 0.827 -2.778 -0.836
C5 0.004 -3.523 -0.024
C6 -0.711 -2.336 0.629
C7 -0.215 -1.218 0.068
C8 -0.352 0.340 0.303
C9 -1.450 0.592 1.103
C10 -1.646 2.105 1.325
C11 -0.857 2.910 0.801
C12 -1.184 4.389 0.902
F13 -0.127 5.157 0.695
F14 -2.140 5.074 0.057
F15 -1.529 4.740 2.188
C16 0.091 2.434 -0.156
C17 0.366 1.147 -0.319
O18 0.673 -1.454 -0.935
H19 1.606 -2.983 -2.749
H20 1.620 -4.462 -1.768
H21 -0.221 -4.448 -0.088
H22 -1.677 -2.316 1.349
H23 -1.973 0.030 1.754
H24 -2.380 2.291 2.052
H25 0.741 3.339 -0.516
H26 1.163 0.922 -1.092

Relaxed positions:
N1 4.289 -2.918 -1.094
C2 3.205 -3.155 -1.415
C3 1.827 -3.452 -1.823
C4 0.822 -2.867 -0.894
C5 -0.092 -3.409 -0.053
C6 -0.763 -2.309 0.565
C7 -0.203 -1.176 0.054
C8 -0.431 0.244 0.275
C9 -1.439 0.667 1.149
C10 -1.658 2.017 1.365
C11 -0.871 2.960 0.711
C12 -1.149 4.420 0.910
F13 -0.073 5.174 0.666
F14 -2.120 4.852 0.090
F15 -1.552 4.686 2.156
C16 0.132 2.552 -0.158
C17 0.352 1.199 -0.376
O18 0.769 -1.511 -0.844
H19 1.680 -3.069 -2.833
H20 1.697 -4.532 -1.854
H21 -0.264 -4.458 0.110
H22 -1.550 -2.359 1.295
H23 -2.050 -0.061 1.661
H24 -2.435 2.338 2.044
H25 0.745 3.286 -0.659
H26 1.135 0.880 -1.046

Forces:
N1 3.831 0.802 0.985
C2 -6.453 -0.612 -1.223
C3 5.111 -0.175 0.093
C4 -0.456 -2.892 -0.612
C5 0.496 11.057 0.708
C6 -2.464 -1.756 1.307
C7 -0.104 3.878 0.184
C8 -6.770 -11.757 4.417
C9 2.123 7.611 -0.916
C10 -4.292 -9.971 3.522
C11 3.194 5.361 -5.270
C12 -0.184 3.508 0.797
F13 1.219 -0.273 -0.602
F14 1.130 -2.741 1.519
F15 -0.631 -1.082 -1.136
C16 1.503 6.623 0.825
C17 6.328 4.779 -6.213
O18 0.311 -1.244 1.691
H19 -0.326 0.227 -1.411
H20 -0.591 -0.813 -0.283
H21 -1.133 -6.162 0.038
H22 2.793 -0.227 -1.667
H23 -1.507 -2.460 1.364
H24 -0.975 0.835 0.563
H25 -1.075 -2.253 -0.034
H26 -1.081 -0.263 1.352

Work:
N1 -0.009
C2 0.152
C3 0.378
C4 0.148
C5 0.596
C6 -0.001
C7 0.080
C8 0.770
C9 0.276
C10 0.535
C11 0.349
C12 0.054
F13 0.039
F14 0.341
F15 0.055
C16 0.421
C17 0.257
O18 0.127
H19 0.037
H20 0.018
H21 0.059
H22 0.227
H23 0.107
H24 0.044
H25 0.060
H26 0.052

Sum of the work: 5.171 eV. Energy above the relaxed shape: 5.253 eV

# C#CC[C@@H]1C[C@H]1Oc1ccccc1

Positions:
C1 1.223 2.329 3.068
C2 0.214 2.231 2.545
C3 -0.928 1.971 1.736
C4 -1.104 0.685 1.374
C5 -1.058 -0.642 2.473
C6 -0.117 -0.456 1.279
O7 -0.024 -1.340 0.389
C8 0.127 -1.327 -0.966
C9 0.260 -2.223 -1.859
C10 0.512 -2.102 -3.046
C11 0.575 -0.822 -3.492
C12 0.735 0.403 -2.755
C13 0.501 0.170 -1.433
H14 1.951 2.548 3.656
H15 -1.953 2.259 2.218
H16 -0.730 2.473 0.717
H17 -1.887 0.290 0.806
H18 -1.413 -1.596 2.442
H19 -0.684 -0.201 3.333
H20 1.149 -0.245 1.675
H21 -0.302 -3.381 -1.521
H22 0.306 -2.956 -4.007
H23 0.874 -0.687 -4.686
H24 1.227 1.271 -3.013
H25 0.613 0.763 -0.746

Relaxed positions:
C1 1.166 2.456 3.167
C2 0.191 2.237 2.492
C3 -0.982 1.941 1.672
C4 -1.170 0.464 1.399
C5 -0.911 -0.581 2.458
C6 -0.009 -0.472 1.279
O7 -0.098 -1.518 0.356
C8 0.192 -1.205 -0.943
C9 0.095 -2.257 -1.854
C10 0.370 -2.035 -3.193
C11 0.745 -0.769 -3.639
C12 0.841 0.270 -2.725
C13 0.566 0.064 -1.374
H14 2.021 2.661 3.761
H15 -1.868 2.333 2.173
H16 -0.893 2.477 0.725
H17 -1.987 0.239 0.726
H18 -1.574 -1.431 2.484
H19 -0.517 -0.251 3.408
H20 0.990 -0.082 1.430
H21 -0.196 -3.231 -1.491
H22 0.291 -2.855 -3.893
H23 0.959 -0.599 -4.684
H24 1.132 1.256 -3.057
H25 0.647 0.883 -0.676

Forces:
C1 2.521 0.075 1.045
C2 -5.835 -0.678 -3.034
C3 -1.761 5.671 -0.056
C4 -0.437 -10.639 -0.583
C5 2.377 3.682 -2.957
C6 5.199 5.657 6.012
O7 -1.552 -7.354 -4.408
C8 1.649 11.607 3.227
C9 -5.267 -11.430 10.449
C10 0.268 0.102 -14.314
C11 3.293 3.303 -6.522
C12 -0.998 -4.360 1.769
C13 -2.006 -9.570 -5.299
H14 4.271 0.975 3.004
H15 1.978 0.503 -0.853
H16 -0.708 0.188 1.522
H17 -1.543 0.934 -1.474
H18 -2.266 -1.926 0.002
H19 0.824 -0.062 1.749
H20 -3.579 0.215 -0.922
H21 2.191 3.037 -0.535
H22 0.970 2.367 3.452
H23 -1.062 -0.429 3.017
H24 0.347 1.709 -1.377
H25 1.125 6.419 7.087

Work:
C1 -0.015
C2 0.145
C3 -0.036
C4 1.183
C5 0.309
C6 0.235
O7 0.785
C8 0.799
C9 0.655
C10 1.036
C11 0.847
C12 0.264
C13 0.286
H14 0.362
H15 0.122
H16 0.064
H17 0.112
H18 0.024
H19 0.136
H20 0.415
H21 0.336
H22 0.309
H23 -0.061
H24 0.001
H25 0.652

Sum of the work: 8.965 eV. Energy above the relaxed shape: 9.592 eV

# O=C(O)/C=C/[C@@H](O)Br

Positions:
O1 0.023 -1.160 -2.456
C2 0.741 -0.890 -1.604
O3 1.997 -1.148 -1.812
C4 0.516 -0.298 -0.262
C5 -0.515 0.090 -0.123
C6 -1.078 0.827 1.087
O7 0.013 0.638 2.032
Br8 -1.563 2.517 0.942
H9 2.155 -2.052 -2.498
H10 1.530 -0.253 0.365
H11 -1.520 0.103 -0.801
H12 -2.117 0.408 1.630
H13 -0.346 1.338 3.144

Relaxed positions:
O1 -0.020 -1.166 -2.453
C2 0.791 -1.001 -1.579
O3 2.072 -1.408 -1.683
C4 0.540 -0.347 -0.278
C5 -0.676 0.125 -0.009
C6 -1.028 0.795 1.265
O7 0.037 0.803 2.136
Br8 -1.595 2.652 0.813
H9 2.154 -1.820 -2.552
H10 1.357 -0.268 0.423
H11 -1.465 0.030 -0.742
H12 -1.935 0.384 1.703
H13 -0.234 1.222 2.955

Forces:
O1 -5.758 -0.898 -3.461
C2 2.948 -0.191 1.707
O3 5.152 -4.315 -1.495
C4 23.148 -7.844 -3.416
C5 -26.142 9.909 3.660
C6 0.358 -5.183 4.158
O7 -2.292 3.345 4.489
Br8 -0.719 4.403 -1.081
H9 -1.207 4.391 2.661
H10 -2.845 0.036 -1.073
H11 3.081 -0.735 0.459
H12 2.819 -0.039 -1.969
H13 1.457 -2.880 -4.636

Work:
O1 0.121
C2 0.106
O3 0.658
C4 0.497
C5 2.486
C6 0.462
O7 0.482
Br8 0.378
H9 0.438
H10 0.215
H11 0.125
H12 0.185
H13 0.687

Sum of the work: 6.840 eV. Energy above the relaxed shape: 6.955 eV

# COC/C=C/C=C/c1ccc(F)cc1

Positions:
C1 3.936 -3.841 -0.128
O2 2.944 -2.831 -0.008
C3 2.781 -2.406 1.308
C4 1.728 -1.354 1.326
C5 0.999 -0.891 0.327
C6 0.009 0.128 0.452
C7 -0.696 0.594 -0.634
C8 -1.729 1.571 -0.610
C9 -2.444 1.866 -1.806
C10 -3.463 2.812 -1.828
C11 -3.799 3.459 -0.677
F12 -4.806 4.358 -0.727
C13 -3.145 3.203 0.537
C14 -2.121 2.264 0.558
H15 4.063 -4.101 -1.166
H16 4.909 -3.447 0.234
H17 3.666 -4.702 0.448
H18 2.509 -3.237 1.901
H19 3.687 -2.029 1.701
H20 1.498 -0.976 2.375
H21 1.279 -1.279 -0.655
H22 -0.232 0.484 1.393
H23 -0.426 0.165 -1.597
H24 -2.114 1.337 -2.674
H25 -3.946 3.016 -2.773
H26 -3.473 3.738 1.398
H27 -1.638 2.102 1.459

Relaxed positions:
C1 3.951 -3.821 -0.133
O2 2.961 -2.823 -0.037
C3 2.775 -2.410 1.292
C4 1.714 -1.366 1.372
C5 1.037 -0.890 0.320
C6 0.005 0.120 0.431
C7 -0.683 0.582 -0.629
C8 -1.747 1.584 -0.615
C9 -2.425 1.865 -1.805
C10 -3.456 2.796 -1.856
C11 -3.802 3.452 -0.691
F12 -4.798 4.354 -0.721
C13 -3.154 3.213 0.509
C14 -2.128 2.280 0.539
H15 4.035 -4.091 -1.181
H16 4.918 -3.454 0.223
H17 3.676 -4.707 0.447
H18 2.498 -3.268 1.920
H19 3.717 -2.014 1.701
H20 1.500 -0.990 2.368
H21 1.261 -1.277 -0.666
H22 -0.205 0.495 1.427
H23 -0.446 0.168 -1.604
H24 -2.143 1.339 -2.708
H25 -3.983 3.012 -2.773
H26 -3.455 3.753 1.395
H27 -1.620 2.098 1.475

Forces:
C1 0.578 1.316 0.289
O2 0.475 -0.516 -0.996
C3 -0.973 0.580 -1.482
C4 -0.161 0.212 3.259
C5 0.794 -0.315 -1.300
C6 -0.944 0.044 -2.898
C7 1.694 -1.300 0.975
C8 -1.698 1.272 -0.370
C9 0.836 -0.054 1.533
C10 0.477 -0.685 -1.116
C11 -0.103 0.189 0.806
F12 0.251 -0.097 0.238
C13 -0.271 -0.144 -1.130
C14 -0.897 0.423 -1.707
H15 -0.236 -0.024 -0.271
H16 -0.380 -0.277 -0.068
H17 -0.149 -0.684 0.367
H18 -0.552 -1.020 1.013
H19 1.282 0.618 0.507
H20 0.326 -0.397 -1.296
H21 -0.451 0.223 0.083
H22 -0.281 0.623 1.856
H23 -0.139 0.105 0.028
H24 -0.180 -0.063 -0.583
H25 -0.212 0.166 0.168
H26 0.009 0.182 0.526
H27 0.903 -0.376 1.571

Work:
C1 0.017
O2 0.016
C3 0.014
C4 0.075
C5 0.019
C6 0.032
C7 0.021
C8 0.024
C9 0.009
C10 0.023
C11 -0.006
F12 0.002
C13 0.016
C14 0.023
H15 0.005
H16 0.000
H17 0.001
H18 0.028
H19 0.024
H20 0.008
H21 0.004
H22 0.031
H23 0.001
H24 0.012
H25 0.004
H26 0.001
H27 0.021

Sum of the work: 0.426 eV. Energy above the relaxed shape: 0.425 eV

# COc1ccc(/C(COC(C)=O)=N\O)cc1

Positions:
C1 0.452 -4.041 1.660
O2 -0.396 -3.017 2.147
C3 -0.207 -1.868 1.699
C4 0.772 -1.440 0.712
C5 0.885 -0.121 0.278
C6 0.069 0.886 0.788
C7 0.204 2.261 0.268
C8 0.596 2.459 -1.168
O9 -0.355 1.799 -2.015
C10 0.114 0.844 -2.845
C11 -1.013 0.204 -3.596
O12 1.276 0.545 -2.946
N13 0.044 3.371 0.894
O14 -0.241 3.206 2.252
C15 -0.898 0.535 1.742
C16 -1.029 -0.772 2.167
H17 0.334 -4.171 0.583
H18 1.497 -3.828 1.889
H19 0.146 -4.948 2.170
H20 1.429 -2.187 0.296
H21 1.626 0.104 -0.476
H22 1.589 2.062 -1.375
H23 0.572 3.519 -1.399
H24 -0.612 -0.414 -4.391
H25 -1.582 -0.413 -2.902
H26 -1.683 0.961 -3.993
H27 -0.271 4.115 2.557
H28 -1.553 1.292 2.144
H29 -1.778 -1.047 2.896

Relaxed positions:
C1 0.452 -4.041 1.660
O2 -0.396 -3.017 2.147
C3 -0.191 -1.767 1.661
C4 0.772 -1.440 0.712
C5 0.885 -0.121 0.278
C6 0.069 0.886 0.788
C7 0.204 2.261 0.268
C8 0.596 2.459 -1.168
O9 -0.355 1.799 -2.015
C10 0.114 0.844 -2.845
C11 -1.013 0.204 -3.596
O12 1.276 0.545 -2.946
N13 0.044 3.371 0.894
O14 -0.241 3.206 2.252
C15 -0.898 0.535 1.742
C16 -1.029 -0.772 2.167
H17 0.334 -4.171 0.583
H18 1.497 -3.828 1.889
H19 0.146 -4.948 2.170
H20 1.429 -2.187 0.296
H21 1.626 0.104 -0.476
H22 1.589 2.062 -1.375
H23 0.572 3.519 -1.399
H24 -0.612 -0.414 -4.391
H25 -1.582 -0.413 -2.902
H26 -1.683 0.961 -3.993
H27 -0.271 4.115 2.557
H28 -1.553 1.292 2.144
H29 -1.778 -1.047 2.896

Forces:
C1 0.080 -0.513 0.028
O2 -0.567 -4.380 1.588
C3 1.147 7.898 -2.956
C4 -0.868 -1.282 1.093
C5 -0.241 -0.233 0.265
C6 -0.018 0.143 -0.011
C7 0.007 -0.071 0.014
C8 0.040 0.011 0.015
O9 -0.004 -0.020 -0.038
C10 -0.038 0.028 0.019
C11 0.014 -0.013 0.011
O12 0.034 -0.011 -0.014
N13 0.001 0.029 -0.024
O14 -0.004 -0.031 0.012
C15 0.184 -0.273 -0.100
C16 0.361 -1.597 0.049
H17 -0.034 0.085 0.058
H18 -0.064 0.072 0.012
H19 0.012 0.007 -0.011
H20 0.139 0.061 -0.138
H21 0.002 -0.055 0.015
H22 -0.024 0.008 0.003
H23 -0.008 0.000 0.001
H24 -0.006 0.007 0.006
H25 -0.004 -0.004 0.003
H26 -0.004 0.011 -0.008
H27 -0.002 0.026 0.007
H28 0.012 -0.070 0.011
H29 -0.144 0.164 0.088

Work:
C1 0.000
O2 0.000
C3 0.464
C4 0.000
C5 0.000
C6 0.000
C7 0.000
C8 0.000
O9 0.000
C10 0.000
C11 0.000
O12 0.000
N13 0.000
O14 0.000
C15 0.000
C16 0.000
H17 0.000
H18 0.000
H19 0.000
H20 0.000
H21 0.000
H22 0.000
H23 0.000
H24 0.000
H25 0.000
H26 0.000
H27 0.000
H28 0.000
H29 0.000

Sum of the work: 0.464 eV. Energy above the relaxed shape: 0.433 eV